# Reaction energies (computed, isolated molecules, 298.15 K, ±3 kJ/mol)

reaction: type, heat of reaction (kJ/mol), ΔG (kJ/mol), log10 K
NC(=O)C1COC(S)C1 + C -> CC1COC(S)C1 + NC=O: exchange of groups with methane, 34, 22, -3.9
NC(=O)C1COC(S)C1 + ClCl -> NC(=O)C1(Cl)COC(S)C1 + Cl: chlorination of a saturated carbon, -120, -118, 20.7
NC(=O)C1COC(S)C1 + ClCl -> NC(=O)C1COC(S)C1Cl + Cl: chlorination of a saturated carbon, -117, -116, 20.3
NC(=O)C1COC(S)C1 + O -> N + O=C(O)C1COC(S)C1: hydrolysis of the C(=O)-N bond, 5, 4, -0.8
CCc1ocnc1CNc1cc(O)cnn1 + C -> CCc1ocnc1C + CNc1cc(O)cnn1: exchange of groups with methane, 29, 12, -2.1
CCc1ocnc1CNc1cc(O)cnn1 + O[N+](=O)[O-] -> CCc1oc([N+](=O)[O-])nc1CNc1cc(O)cnn1 + O: nitration of the aromatic ring with nitric acid, -86, -81, 14.1
CCc1ocnc1CNc1cc(O)cnn1 + ClCl -> CC(Cl)c1ocnc1CNc1cc(O)cnn1 + Cl: chlorination of a saturated carbon, -124, -120, 21.1
CCc1ocnc1CNc1cc(O)cnn1 + ClCl -> CCc1oc(Cl)nc1CNc1cc(O)cnn1 + Cl: chlorination of the aromatic ring, -108, -106, 18.6
CCc1ocnc1CNc1cc(O)cnn1 + ClCl -> CCc1ocnc1CNc1nncc(O)c1Cl + Cl: chlorination of the aromatic ring, -127, -123, 21.6
CCc1ocnc1CNc1cc(O)cnn1 + O[N+](=O)[O-] -> CCc1ocnc1CNc1cc(O)c([N+](=O)[O-])nn1 + O: nitration of the aromatic ring with nitric acid, -133, -124, 21.7
CCc1ocnc1CNc1cc(O)cnn1 + C -> CC + Cc1ocnc1CNc1cc(O)cnn1: exchange of groups with methane, 13, 7, -1.2
CCc1ocnc1CNc1cc(O)cnn1 + ClCl -> CCc1ocnc1C(Cl)Nc1cc(O)cnn1 + Cl: chlorination of a saturated carbon, -125, -124, 21.7
C#CC=CCC(N)=O + O -> C#CC=CCC(=O)O + N: hydrolysis of the C(=O)-N bond, 7, 6, -1.0
C#CC=CCC(N)=O + ClCl -> C#CC=CC(Cl)C(N)=O + Cl: chlorination of a saturated carbon, -109, -107, 18.8
C#CC=CCC(N)=O + Cl -> C#CC(Cl)CCC(N)=O: addition of hydrogen chloride to the C=C bond, -42, 1, -0.3
C#CC=CCC(N)=O + O -> C#CCC(O)CC(N)=O: addition of water to the C=C bond, -49, -1, 0.3
C#CC=CCC(N)=O + Br -> C#CCC(Br)CC(N)=O: addition of hydrogen bromide to the C=C bond, -60, -17, 3.0
C#CC=CCC(N)=O + Br -> C#CC(Br)CCC(N)=O: addition of hydrogen bromide to the C=C bond, -52, -8, 1.4
C#CC=CCC(N)=O + [H][H] -> C=CC=CCC(N)=O: hydrogenation of the C#C bond to C=C, -170, -134, 23.6
C#CC=CCC(N)=O + C -> C#CC=CCC + NC=O: exchange of groups with methane, 38, 26, -4.6
COc1cccc(C(=O)NCC2CC2)c1 + O[N+](=O)[O-] -> COc1cccc(C(=O)NCC2CC2)c1[N+](=O)[O-] + O: nitration of the aromatic ring with nitric acid, -95, -90, 15.8
COc1cccc(C(=O)NCC2CC2)c1 + O[N+](=O)[O-] -> COc1cc(C(=O)NCC2CC2)ccc1[N+](=O)[O-] + O: nitration of the aromatic ring with nitric acid, -102, -96, 16.8
COc1cccc(C(=O)NCC2CC2)c1 + [H][H] -> CCCCNC(=O)c1cccc(OC)c1: opening of the three-membered ring with hydrogen, -151, -119, 20.8
COc1cccc(C(=O)NCC2CC2)c1 + ClCl -> COc1cccc(C(=O)NC(Cl)C2CC2)c1 + Cl: chlorination of a saturated carbon, -132, -130, 22.7
COc1cccc(C(=O)NCC2CC2)c1 + ClCl -> COc1ccc(Cl)c(C(=O)NCC2CC2)c1 + Cl: chlorination of the aromatic ring, -113, -111, 19.5
COc1cccc(C(=O)NCC2CC2)c1 + [H][H] -> COc1cccc(C(=O)NCC(C)C)c1: opening of the three-membered ring with hydrogen, -160, -127, 22.2
COc1cccc(C(=O)NCC2CC2)c1 + ClCl -> COc1cccc(C(=O)NCC2CC2)c1Cl + Cl: chlorination of the aromatic ring, -103, -100, 17.6
COc1cccc(C(=O)NCC2CC2)c1 + C -> COc1cccc(C)c1 + O=CNCC1CC1: exchange of groups with methane, 38, 23, -4.0